Bonds broken and formed (computed, isolated molecules, 298.15 K, bond dissociation enthalpies in kcal/mol, ±0.5 kcal/mol)

Nc1ncncn1 + S → NS + c1ncncn1: ΔH 30.2 kcal/mol
  broken: N-C in Nc1ncncn1 114.1, S-H in S 90.9
  formed: N-S in NS 66.6, C-H in c1ncncn1 108.2

O=C(O)c1cc(Br)[nH]n1 + Br → O=C(O)Br + Brc1ccn[nH]1: ΔH 10.9 kcal/mol
  broken: C-C in O=C(O)c1cc(Br)[nH]n1 109.7, Br-H in Br 87.2
  formed: C-Br in O=C(O)Br 68.8, C-H in Brc1ccn[nH]1 117.2